# Calculated bond dissociation enthalpies (isolated molecules, 298.15 K, from a machine-learned potential, ±0.02 eV)

## O=C=C(CCF)OC(F)(F)F

bond: radicals formed; bond dissociation enthalpy (eV)
C-C: O=C=[C]OC(F)(F)F + [CH2]CF; 3.915
C-C: [CH2]C(=C=O)OC(F)(F)F + [CH2]F; 3.476
C-F: [CH2]CC(=C=O)OC(F)(F)F + [F]; 4.907
C-O: O=C=[C]CCF + [O]C(F)(F)F; 3.869
C-O: [O]C(=C=O)CCF + F[C](F)F; 2.884
C-F: O=C=C(CCF)O[C](F)F + [F]; 5.580
C-H: O=C=C([CH]CF)OC(F)(F)F + [H]; 3.722
C-H: O=C=C(C[CH]F)OC(F)(F)F + [H]; 4.363

## OCC=COCB(O)O

C-O: [OH] + [CH2]C=COCB(O)O; 3.442
C-C: [CH2]O + [CH]=COCB(O)O; 4.361
C-O: [CH]=CCO + [O]CB(O)O; 4.296
C-O: [O]C=CCO + [CH2]B(O)O; 2.605
C-B: [CH2]OC=CCO + O[B]O; 4.437
B-O: O[B]COC=CCO + [OH]; 6.557
O-H: [O]CC=COCB(O)O + [H]; 4.597
C-H: O[CH]C=COCB(O)O + [H]; 3.455
C-H: OC[C]=COCB(O)O + [H]; 4.822
C-H: OCC=[C]OCB(O)O + [H]; 4.821
C-H: OCC=CO[CH]B(O)O + [H]; 3.945
O-H: [O]B(O)COC=CCO + [H]; 5.082

## CS(=O)(=O)Oc1ccc(Br)cc1

C-S: [CH3] + O=[S](=O)Oc1ccc(Br)cc1; 3.416
O-S: C[S](=O)=O + [O]c1ccc(Br)cc1; 2.506
C-O: CS([O])(=O)=O + Brc1cc[c]cc1; 4.339
C-Br: CS(=O)(=O)Oc1cc[c]cc1 + [Br]; 3.557
C-H: [CH2]S(=O)(=O)Oc1ccc(Br)cc1 + [H]; 4.541
C-H: CS(=O)(=O)Oc1[c]cc(Br)cc1 + [H]; 5.016
C-H: CS(=O)(=O)Oc1c[c]c(Br)cc1 + [H]; 4.962

## COc1ccc2cc(C(N)=O)oc2c1

C-O: [CH3] + NC(=O)c1cc2ccc([O])cc2o1; 2.700
C-O: C[O] + NC(=O)c1cc2cc[c]cc2o1; 4.427
C-C: COc1ccc2c[c]oc2c1 + N[C]=O; 4.773
C-N: COc1ccc2cc([C]=O)oc2c1 + [NH2]; 4.358
C-H: [CH2]Oc1ccc2cc(C(N)=O)oc2c1 + [H]; 4.243
C-H: COc1[c]cc2cc(C(N)=O)oc2c1 + [H]; 4.929
C-H: COc1c[c]c2cc(C(N)=O)oc2c1 + [H]; 4.934
C-H: COc1ccc2[c]c(C(N)=O)oc2c1 + [H]; 5.265
N-H: COc1ccc2cc(C([NH])=O)oc2c1 + [H]; 4.898
C-H: COc1[c]c2oc(C(N)=O)cc2cc1 + [H]; 5.003

## OCC(O)C(O)Cc1ccco1

C-O: [OH] + [CH2]C(O)C(O)Cc1ccco1; 4.166
C-C: [CH2]O + O[CH]C(O)Cc1ccco1; 3.715
C-O: OC[CH]C(O)Cc1ccco1 + [OH]; 4.324
C-C: O[CH]CO + O[CH]Cc1ccco1; 3.701
C-O: OCC(O)[CH]Cc1ccco1 + [OH]; 4.250
C-C: O[CH]C(O)CO + [CH2]c1ccco1; 3.084
C-C: [CH2]C(O)C(O)CO + [c]1ccco1; 4.934
O-H: [O]CC(O)C(O)Cc1ccco1 + [H]; 4.579
C-H: O[CH]C(O)C(O)Cc1ccco1 + [H]; 4.191
C-H: OC[C](O)C(O)Cc1ccco1 + [H]; 4.104
O-H: [O]C(CO)C(O)Cc1ccco1 + [H]; 4.734
C-H: OCC(O)[C](O)Cc1ccco1 + [H]; 4.152
O-H: [O]C(Cc1ccco1)C(O)CO + [H]; 4.632
C-H: OCC(O)C(O)[CH]c1ccco1 + [H]; 3.780
C-H: OCC(O)C(O)Cc1[c]cco1 + [H]; 5.213
C-H: OCC(O)C(O)Cc1c[c]co1 + [H]; 5.207
C-H: OCC(O)C(O)Cc1cc[c]o1 + [H]; 5.214

## C#Cc1cscc1S(C)(=O)=O

C-C: [C]#C + CS(=O)(=O)c1[c]csc1; 6.196
C-S: C#Cc1[c]csc1 + C[S](=O)=O; 3.691
C-S: C#Cc1cscc1[S](=O)=O + [CH3]; 3.192
C-H: [C]#Cc1cscc1S(C)(=O)=O + [H]; 5.665
C-H: C#Cc1[c]scc1S(C)(=O)=O + [H]; 5.161
C-H: C#Cc1cs[c]c1S(C)(=O)=O + [H]; 5.223
C-H: C#Cc1cscc1S([CH2])(=O)=O + [H]; 4.532